## Reaction enthalpies from bond strengths, computed (isolated molecules, 298.15 K, bond dissociation enthalpies in kJ/mol, ±1.8 kJ/mol)

c1ccnnc1 + water, O -> Oc1cccnn1 + hydrogen, [H][H]: ΔH 31.8 kJ/mol
  broken: C-H in c1ccnnc1 454.9, O-H in water, O 496.4
  formed: C-O in Oc1cccnn1 484.1, H-H in hydrogen, [H][H] 435.4

C#CCNCN + hydrogen bromide, Br -> bromoacetylene, C#CBr + CNCN: ΔH 67.3 kJ/mol
  broken: C-C in C#CCNCN 488.6, Br-H in hydrogen bromide, Br 364.7
  formed: C-Br in bromoacetylene, C#CBr 398.6, C-H in CNCN 387.4